Relaxed molecules, calculated positions (bohr). Atoms in the order of the SMILES, hydrogens last

atom x y z
C1 1.402 -6.080 -2.417
C2 -0.107 -3.727 -2.018
O3 -2.105 -3.226 -2.970
O4 1.085 -2.151 -0.379
C5 -0.344 0.007 0.316
C6 -2.495 -0.755 2.093
O7 -2.736 -2.859 2.906
C8 1.433 1.729 1.692
C9 1.390 4.244 1.727
C10 -0.422 5.852 0.270
F11 -0.605 8.145 1.302
F12 0.317 6.166 -2.130
F13 -2.761 4.876 0.191
H14 1.298 -7.215 -0.705
H15 3.375 -5.619 -2.753
H16 0.623 -7.131 -3.994
H17 -1.174 0.892 -1.346
H18 -3.783 0.797 2.603
H19 2.852 0.759 2.800
H20 2.762 5.294 2.810

SMILES: CC(=O)O[C@@H](C=O)/C=C\C(F)(F)F

---

atom x y z
C1 4.937 -2.448 -1.381
C2 2.954 -0.624 -0.566
C3 0.482 -1.151 -0.422
C4 -1.321 0.738 0.393
N5 -3.679 0.228 0.536
C6 -5.224 2.254 1.360
F7 -5.073 4.270 -0.169
F8 -4.607 3.051 3.686
F9 -7.622 1.537 1.424
H10 5.944 -1.733 -3.030
H11 6.336 -2.711 0.108
H12 4.123 -4.276 -1.850
H13 3.574 1.264 -0.059
H14 -0.256 -2.996 -0.904
H15 -0.568 2.600 0.871

SMILES: C/C=C/C=N/C(F)(F)F

---

atom x y z
C1 3.443 5.629 -1.927
C2 1.566 4.411 -0.315
C3 0.005 3.387 0.996
C4 -1.833 2.075 2.566
C5 -0.870 1.588 5.297
C6 0.053 -1.038 4.440
C7 -1.807 -0.864 2.203
C8 -1.138 -1.976 -0.310
C9 -2.265 -1.065 -2.514
C10 -1.683 -2.113 -4.850
C11 0.036 -4.095 -5.017
C12 1.169 -5.015 -2.835
C13 0.588 -3.954 -0.498
H14 5.258 5.760 -0.968
H15 2.849 7.532 -2.433
H16 3.710 4.555 -3.662
H17 -3.678 2.975 2.405
H18 -2.449 1.449 6.609
H19 0.522 2.910 6.023
H20 1.996 -0.945 3.768
H21 -0.151 -2.612 5.745
H22 -3.654 -1.567 2.806
H23 -3.587 0.491 -2.399
H24 -2.566 -1.378 -6.540
H25 0.493 -4.910 -6.834
H26 2.510 -6.552 -2.946
H27 1.487 -4.673 1.192

SMILES: CC#C[C@@H]1CC[C@@H]1c1ccccc1